**Computed dissociation curves of CC(=O)/C=N/N and CC=O, H···O (gas phase, molecules kept rigid in the shapes that they have in contact, zero with the same shapes far apart, ±0.4 kJ/mol)**

distance (Å): interaction energy (kJ/mol)
- 1.60: -8.1
- 1.80: -24.4
- 2.00: -27.8
- 2.20: -26.0
- 2.40: -22.5
- 2.70: -17.0
- 3.00: -12.6
- 3.50: -7.7
- 4.00: -5.0
- 5.00: -2.4
- 6.00: -1.4
- 8.00: -0.7